**Enthalpies of isomers (computed, gas phase, 298.15 K, from a machine-learned potential, ±1.3 kJ/mol)**

C16H24N2O3

isomer                                         enthalpy above the lowest of these (kJ/mol)
CC(=O)N[C@@H]1CC[C@@H](Cc2ccccc2)O[C@H]1OCCN   9
CC(=O)N[C@@H]1CC[C@H](Cc2ccccc2)O[C@@H]1OCCN   9
CC(=O)N[C@@H]1CC[C@H](Cc2ccccc2)O[C@H]1OCCN    5
CC(=O)N[C@@H]1CC[C@@H](Cc2ccccc2)O[C@@H]1OCCN  0

C8H11FO

isomer                           enthalpy above the lowest of these (kJ/mol)
F[C@@H]1CCC=C[C@H]1[C@H]1CO1     116
CC(=O)C1=CCC[C@@H]1CF            4
FC/C=C/[C@@H]1C[C@H]1[C@H]1CO1   238
FC[C@@H]1C[C@H]1/C=C/[C@@H]1CO1  233
CC(=O)[C@@H]1CCC=C[C@H]1F        0
CC(=O)C[C@@H]1CCC=C1F            15

C11H11N5O

isomer                       enthalpy above the lowest of these (kJ/mol)
CC(=O)n1cnnc1C/C=N/c1ccccn1  0
CC(=O)n1cnnc1C/C=N\c1ccccn1  11